Computed geometry (gas phase, Å, at the energy minimum):

CN(C)[C@@]12CCC[C@@H]1CCC[C@@]2(B(O)O)C(=O)c1cc[nH]c1, C16H25BN2O3:

47
CN(C)[C@@]12CCC[C@@H]1CCC[C@@]2(B(O)O)C(=O)c1cc[nH]c1 C16H25BN2O3
B -0.3751 0.7245 -1.8667
C 3.0321 -0.3628 -0.8517
N 1.8875 0.0682 -0.0464
C -0.5926 0.1820 -0.3703
H 2.5193 -2.4120 1.2029
C 2.4110 0.4299 1.2723
H -3.0110 -1.8367 1.1572
C -1.3957 2.5770 0.2814
H -2.0651 -1.2895 -1.0260
H 1.1459 -1.4710 -2.1175
C -2.4644 4.3038 -0.7004
H -0.9836 -2.8450 2.2045
H -2.9496 5.0059 -1.3536
H 1.3229 -3.6560 1.5192
C -0.9129 -2.3178 1.2508
H -2.5783 5.4187 1.0942
H 2.4563 -3.1552 -1.0204
H 3.1284 1.2388 1.1347
C -1.9262 3.0713 -0.9537
O -1.2640 0.5127 -2.8848
O 0.7580 1.3904 -2.1837
H 2.9413 -0.4016 1.7545
C 0.4777 -1.6765 1.1640
H 1.3411 1.3351 -1.4038
C 0.6298 -0.7693 -0.0813
O -0.3819 1.1628 1.8141
H -2.0245 -0.6119 1.9417
N -2.2841 4.5785 0.6336
H 1.6242 0.7764 1.9267
C -2.0511 -1.3189 1.1120
H -1.0127 -3.0814 0.4729
H 3.7744 0.4338 -0.8099
H 3.5113 -1.2746 -0.4764
C 1.5270 -2.7659 0.9233
C -0.7203 1.3175 0.6494
H -2.0508 0.0515 -2.5944
H 0.6532 -1.1176 2.0788
H -1.9107 2.6035 -1.9213
C 1.4616 -3.0448 -0.5924
C 0.7103 -1.8417 -1.1946
H -0.3043 -2.1422 -1.4471
H -2.7602 0.1515 -0.3042
H 0.9251 -3.9694 -0.8008
H 2.7694 -0.4985 -1.8949
C -1.6436 3.5475 1.2359
H -1.4027 3.5485 2.2830
C -1.9426 -0.5694 -0.2108

Rotational constants (GHz): 0.506, 0.228, 0.219

CN(C)[C@@]12CCC[C@H]1CCS2, C9H17NS:

28
CN(C)[C@@]12CCC[C@H]1CCS2 C9H17NS
C 2.2823 1.2014 0.2467
C 0.0585 -2.3844 -1.1636
H -0.9144 -0.6967 -2.1345
H 0.8654 0.6529 2.4236
H -1.9095 0.6933 2.6542
H -0.3232 -3.3376 -0.8037
H 1.2977 0.1850 -2.0963
H 0.5653 -2.5518 -2.1112
H -1.3317 -1.4036 0.7725
H -1.0150 2.0001 1.8949
H -2.9449 0.3759 0.5417
S 1.2894 -1.7833 0.0693
C -1.8814 0.5942 0.4581
N 0.9000 0.9633 -0.1516
C 0.3565 -0.2447 0.4662
C -1.2377 0.9379 1.8324
C 0.0697 0.0999 1.9340
H -0.2077 1.1295 -1.9296
C 0.8232 1.0433 -1.5994
H 2.5763 2.1946 -0.0879
H 2.3911 1.1625 1.3264
H 2.9666 0.4647 -0.1943
H -0.0907 -0.8208 2.4926
H -1.7559 1.4170 -0.2441
H 1.3458 1.9445 -1.9152
C -1.0776 -1.3501 -1.2846
H -2.0269 -1.8625 -1.4428
C -1.0711 -0.6245 0.0463

Rotational constants (GHz): 1.182, 1.035, 0.840

CN(C)[C@@]12CCC[C@@H]1N(/C=N/O)C[C@@H]([N+](=O)[O-])C2, C11H20N4O3:

38
CN(C)[C@@]12CCC[C@@H]1N(/C=N/O)C[C@@H]([N+](=O)[O-])C2 C11H20N4O3
N 0.1258 -0.1955 -1.7859
H 0.4322 -1.9178 1.1007
N 1.2034 0.5269 1.7452
C 0.2449 0.1903 0.6712
C 1.1557 1.8648 -0.8000
C 2.4915 -0.1469 1.6698
H -0.6144 1.6237 -2.5383
O -2.6124 -3.4019 0.1397
H 1.3145 0.8299 3.7995
N -1.4499 -3.1555 -0.1392
O -2.6002 1.0530 -3.6124
H 0.3091 3.1955 0.6962
H -1.1973 1.5768 1.5698
H 1.8843 -0.1939 -0.7496
H 3.0638 0.1219 2.5557
C 0.9466 0.3572 -0.7051
H -1.6316 1.0079 -0.0258
H -0.6726 -1.9815 -2.4896
H 0.5745 -0.7172 3.3716
N -1.8864 0.0481 -2.9097
H 2.0809 2.1077 -0.2822
H -2.0262 -1.2172 -0.5524
C -0.3647 -1.2082 0.8643
H -3.3648 0.5696 -3.9297
C -1.0812 -1.7230 -0.3774
C -0.8213 0.5674 -2.4228
H 1.2659 2.1983 -1.8304
H 3.0628 0.1824 0.8055
C -0.7907 1.3222 0.5943
H 0.7466 -2.1443 -1.4300
H 2.4178 -1.2435 1.6450
C 0.6570 0.3397 3.0835
H -0.3265 0.7930 3.1695
O -0.5532 -3.9843 -0.2153
H -1.0599 -1.1967 1.7050
C -0.1819 -1.5992 -1.5983
H -0.6976 3.0514 -0.7330
C -0.0443 2.4986 -0.0593

Rotational constants (GHz): 0.472, 0.415, 0.267

CN(C)[C@@]12CCC[C@@H]1N(/C=N\O)C[C@@H]([N+](=O)[O-])C2, C11H20N4O3:

38
CN(C)[C@@]12CCC[C@@H]1N(/C=N\O)C[C@@H]([N+](=O)[O-])C2 C11H20N4O3
O -1.8946 -2.9851 2.5424
H 1.6817 2.3664 -0.0701
C -1.2241 2.1985 0.1340
C 1.8668 1.3728 -0.4841
H 3.5297 -0.0036 -0.1545
C -0.5820 -2.0441 0.3076
H 1.5966 -1.1563 -1.2203
H -0.5193 2.9470 0.5283
C 1.9202 -0.3564 1.2752
N -0.6526 1.3357 -0.8837
H -1.4536 2.4412 -2.4497
H 0.6515 -0.3497 -2.4521
C 0.5454 0.5878 -0.4917
O -2.7630 -1.1263 -0.9857
H -1.6230 1.6123 0.9585
C -1.1927 -0.8403 2.4043
C 2.8184 0.5750 0.4326
H 0.1873 2.9480 -2.0088
H -0.2988 -2.5295 -1.7472
N -1.8596 -1.6826 3.1053
H 2.1218 -0.2911 2.3426
N -1.7778 -1.1097 -1.6979
H -2.0578 2.7367 -0.3122
H 0.2531 -2.7242 0.5120
C -0.4656 -1.6346 -1.1475
H 3.4025 1.2436 1.0615
C -0.4800 2.0820 -2.1211
N -0.5548 -0.8946 1.1938
O -1.7603 -0.7616 -2.8695
H 2.0597 -1.3990 0.9907
C 0.6532 -0.6385 -1.4041
H -1.1370 0.1322 2.8790
H 0.2613 0.9467 1.6006
H -0.0893 1.4434 -2.9086
H 2.2687 1.5095 -1.4874
H -1.5000 -2.5898 0.4689
C 0.4844 0.0919 0.9631
H -2.4162 -3.4537 3.1958

Rotational constants (GHz): 0.547, 0.419, 0.317

CN(C)[C@@]12CCC[C@H]1N(/C=N/O)C[C@@H]([N+](=O)[O-])C2, C11H20N4O3:

38
CN(C)[C@@]12CCC[C@H]1N(/C=N/O)C[C@@H]([N+](=O)[O-])C2 C11H20N4O3
H 1.6411 -0.2095 2.8350
O -2.0634 -0.9203 -4.4247
H -2.6388 -1.2659 -0.3269
C -1.2047 -0.3972 -2.4754
H -0.3526 -0.6929 2.7286
C -0.7200 0.7102 -0.3883
H -1.7780 0.0055 1.9715
H 2.5792 0.9627 -0.5808
H 2.9453 -0.8837 1.8719
H 0.8476 2.0811 2.2121
H 1.5281 -0.2736 -1.3302
C -0.8080 -0.4544 1.7705
C -1.0569 -1.7487 0.9992
H 2.9384 -0.7567 -0.4110
N -1.9804 -1.2387 -3.0472
N 1.3452 -0.1794 0.7542
H 2.7459 0.8747 1.9708
H -1.7255 1.0217 -0.0585
O 0.5704 -3.1253 -0.0157
H -1.5307 -2.4732 -0.9727
H 1.5479 2.8498 0.0497
C -1.5788 -1.5455 -0.4115
N -0.8555 -0.5193 -1.1495
H 0.0553 3.7540 0.1867
C 2.2078 -0.0828 1.9158
H -0.7608 0.4253 -3.0253
H -2.6362 -1.6142 -4.7552
C 0.1240 1.9412 1.4124
O 0.6705 -2.8287 2.1250
C -0.0964 1.9415 -1.0518
H 0.6926 1.6754 -1.7499
C 0.4678 2.7482 0.1457
C 0.0469 0.4876 0.9224
C 2.1259 -0.0316 -0.4589
N 0.1842 -2.6234 1.0229
H -0.8520 2.2405 1.8011
H -0.8465 2.5043 -1.6051
H -1.7786 -2.3586 1.5429

Rotational constants (GHz): 0.561, 0.399, 0.289